Computed electron affinities of radicals (isolated molecules, 298.15 K, from a machine-learned potential, ±0.02 eV):

radical: anion | electron affinity (eV)
Nc1ccc(O[O])cc1: Nc1ccc(O[O-])cc1 | 1.778
C[SiH2][CH]C(=O)O: C[SiH2][CH-]C(=O)O | 2.366
[C]#CC(C)(C)CC1CC1: [C-]#CC(C)(C)CC1CC1 | 2.978
C[SiH2]CC([O])=O: C[SiH2]CC(=O)[O-] | 3.516